**Calculated tautomeric equilibria (isolated molecules, 298.15 K, ±0.2 kcal/mol)**

| tautomer A | tautomer B | ΔH (A to B) (kcal/mol) | ΔG (A to B) (kcal/mol) | B at equilibrium (%) |
| --- | --- | --- | --- | --- |
| CC(=CO)CF | CC(C=O)CF | -6.8 | -7.0 | >99 |
| CC(=CO)P(C)C | CC(C=O)P(C)C | -4.6 | -4.9 | >99 |
| CC(C=O)=[N+]([O-])O | CC(C=O)[N+](=O)[O-] | -1.6 | -3.1 | >99 |
| CC(=CO)[N+](=O)[O-] | CC(C=O)[N+](=O)[O-] | 2.0 | 0.5 | 29 |
| CC(N)=CO | CC(N)C=O | -4.0 | -4.4 | >99 |
| C=C(N)CO | CC(N)C=O | -6.6 | -7.2 | >99 |
| CC(=N)CO | CC(N)C=O | -0.6 | -0.8 | 80 |
| C=C(S)CO | CC(S)C=O | -11.5 | -11.8 | >99 |
| CC(S)=CO | CC(S)C=O | -4.3 | -4.6 | >99 |
| CC(=S)CO | CC(S)C=O | -10.6 | -10.2 | >99 |